Bond strengths, calculated (isolated molecules, 298.15 K, some bonds left out, ±0.5 kcal/mol):

c1n[nH]c2c1COCO2:

bond: radicals formed | bond dissociation enthalpy (kcal/mol)
- C-H: [CH]1OCOc2[nH]ncc21 + [H] | 88.4
- C-H: [CH]1OCc2cn[nH]c2O1 + [H] | 97.3
- N-H: C1=N[N]C2=C1COCO2 + [H] | 97.5
- C-H: [c]1n[nH]c2c1COCO2 + [H] | 116.5

C=CC=C(Oc1ccccc1)C(=O)C(=O)OC:

- C-O: C=CC=C([O])C(=O)C(=O)OC + [c]1ccccc1 | 72.9
- C-C: C=CC=C([C]=O)Oc1ccccc1 + CO[C]=O | 79.1
- C-O: C=CC=[C]C(=O)C(=O)OC + [O]c1ccccc1 | 79.5
- C-C: C=CC=[C]Oc1ccccc1 + COC(=O)[C]=O | 94.5
- C-O: C=CC=C(Oc1ccccc1)C(=O)[C]=O + C[O] | 95.3
- C-H: C=[C]C=C(Oc1ccccc1)C(=O)C(=O)OC + [H] | 95.6
- C-H: [CH2]OC(=O)C(=O)C(=CC=C)Oc1ccccc1 + [H] | 100.0
- C-H: C=C[C]=C(Oc1ccccc1)C(=O)C(=O)OC + [H] | 107.4
- C-H: [CH]=CC=C(Oc1ccccc1)C(=O)C(=O)OC + [H] | 112.0
- C-H: C=CC=C(Oc1c[c]ccc1)C(=O)C(=O)OC + [H] | 112.8
- C-H: C=CC=C(Oc1cc[c]cc1)C(=O)C(=O)OC + [H] | 113.8
- C-H: C=CC=C(Oc1[c]cccc1)C(=O)C(=O)OC + [H] | 113.9
- C-C: [CH]=C + [CH]=C(Oc1ccccc1)C(=O)C(=O)OC | 120.3

CP(C)c1cccc(CC2CCC2)c1:

- C-P: [CH3] + C[P]c1cccc(CC2CCC2)c1 | 70.1
- C-C: [CH2]c1cccc(P(C)C)c1 + [CH]1CCC1 | 79.0
- C-P: C[P]C + [c]1cccc(CC2CCC2)c1 | 85.2
- C-H: CP(C)c1cccc([CH]C2CCC2)c1 + [H] | 88.2
- C-H: [CH2]P(C)c1cccc(CC2CCC2)c1 + [H] | 96.9
- C-H: CP(C)c1cccc(C[C]2CCC2)c1 + [H] | 98.5
- C-H: CP(C)c1cccc(CC2C[CH]C2)c1 + [H] | 100.0
- C-H: CP(C)c1cccc(CC2[CH]CC2)c1 + [H] | 100.3
- C-C: CP(C)c1c[c]ccc1 + [CH2]C1CCC1 | 102.2
- C-H: CP(C)c1[c]c(CC2CCC2)ccc1 + [H] | 111.0
- C-H: CP(C)c1[c]ccc(CC2CCC2)c1 + [H] | 111.7
- C-H: CP(C)c1c[c]cc(CC2CCC2)c1 + [H] | 112.1
- C-H: CP(C)c1cc[c]c(CC2CCC2)c1 + [H] | 112.5

SC1C=C1Br:

- C-Br: SC1[C]=C1 + [Br] | 74.4
- C-S: [SH] + BrC1=C[CH]1 | 76.0
- S-H: [S]C1C=C1Br + [H] | 84.9
- C-H: S[C]1C=C1Br + [H] | 96.1
- C-H: SC1[C]=C1Br + [H] | 107.9

COCOC(=O)c1cccc(S)c1:

- S-H: COCOC(=O)c1cccc([S])c1 + [H] | 81.1
- C-O: [CH3] + [O]COC(=O)c1cccc(S)c1 | 83.0
- C-S: COCOC(=O)c1c[c]ccc1 + [SH] | 87.8
- C-O: C[O] + [CH2]OC(=O)c1cccc(S)c1 | 88.8
- C-O: [CH2]OC + [O]C(=O)c1cccc(S)c1 | 90.0
- C-O: COC[O] + O=[C]c1cccc(S)c1 | 97.3
- C-H: [CH2]OCOC(=O)c1cccc(S)c1 + [H] | 98.0
- C-H: CO[CH]OC(=O)c1cccc(S)c1 + [H] | 98.1
- C-C: COCO[C]=O + Sc1c[c]ccc1 | 106.3
- C-H: COCOC(=O)c1c[c]cc(S)c1 + [H] | 113.0
- C-H: COCOC(=O)c1cc[c]c(S)c1 + [H] | 113.5
- C-H: COCOC(=O)c1[c]c(S)ccc1 + [H] | 114.0
- C-H: COCOC(=O)c1[c]ccc(S)c1 + [H] | 114.6

COC(C)(O)c1ccncc1:

- C-O: C[O] + C[C](O)c1ccncc1 | 78.3
- C-C: CO[C](O)c1ccncc1 + [CH3] | 79.7
- C-O: [CH3] + CC([O])(O)c1ccncc1 | 85.0
- C-O: CO[C](C)c1ccncc1 + [OH] | 89.3
- C-H: [CH2]OC(C)(O)c1ccncc1 + [H] | 97.6
- C-C: CO[C](C)O + [c]1ccncc1 | 99.8
- C-H: [CH2]C(O)(OC)c1ccncc1 + [H] | 103.3
- C-H: COC(C)(O)c1c[c]ncc1 + [H] | 107.3
- O-H: COC(C)([O])c1ccncc1 + [H] | 107.3
- C-H: COC(C)(O)c1[c]cncc1 + [H] | 114.3

CS(=O)(=O)CNS(=O)(=O)c1cccc(N)c1:

- C-S: C[S](=O)=O + [CH2]NS(=O)(=O)c1cccc(N)c1 | 66.7
- C-S: [CH3] + Nc1cccc(S(=O)(=O)NC[S](=O)=O)c1 | 70.2
- N-S: CS(=O)(=O)C[NH] + Nc1cccc([S](=O)=O)c1 | 74.3
- C-S: CS(=O)(=O)CN[S](=O)=O + Nc1c[c]ccc1 | 87.5
- C-N: [CH2]S(C)(=O)=O + [NH]S(=O)(=O)c1cccc(N)c1 | 91.8
- C-H: CS(=O)(=O)[CH]NS(=O)(=O)c1cccc(N)c1 + [H] | 93.0
- N-H: CS(=O)(=O)CNS(=O)(=O)c1cccc([NH])c1 + [H] | 93.4
- N-H: CS(=O)(=O)C[N]S(=O)(=O)c1cccc(N)c1 + [H] | 104.0
- C-H: [CH2]S(=O)(=O)CNS(=O)(=O)c1cccc(N)c1 + [H] | 104.8
- C-N: CS(=O)(=O)CNS(=O)(=O)c1c[c]ccc1 + [NH2] | 105.8
- C-H: CS(=O)(=O)CNS(=O)(=O)c1c[c]cc(N)c1 + [H] | 113.2
- C-H: CS(=O)(=O)CNS(=O)(=O)c1cc[c]c(N)c1 + [H] | 113.7
- C-H: CS(=O)(=O)CNS(=O)(=O)c1[c]c(N)ccc1 + [H] | 114.9
- C-H: CS(=O)(=O)CNS(=O)(=O)c1[c]ccc(N)c1 + [H] | 115.3

NC(=O)CSSC[SiH3]:

- C-S: [CH2]C(N)=O + [SiH3]CS[S] | 55.4
- C-S: NC(=O)CS[S] + [CH2][SiH3] | 57.4
- S-S: NC(=O)C[S] + [SiH3]C[S] | 63.1
- C-Si: [CH2]SSCC(N)=O + [SiH3] | 80.9
- C-C: N[C]=O + [CH2]SSC[SiH3] | 81.5
- C-H: NC(=O)[CH]SSC[SiH3] + [H] | 90.6
- C-H: NC(=O)CSS[CH][SiH3] + [H] | 90.8
- Si-H: NC(=O)CSSC[SiH2] + [H] | 91.8
- C-N: [NH2] + O=[C]CSSC[SiH3] | 99.2
- N-H: [NH]C(=O)CSSC[SiH3] + [H] | 113.0